**Bond dissociation enthalpy by substituent, calculated (gas phase, 298.15 K, ±2 kJ/mol)**

| substituent | molecule | product | bond dissociation enthalpy (kJ/mol) |
| --- | --- | --- | --- |
| methylthio | CSc1cncc(N(C)C)c1 | CSc1cn[c]c(N(C)C)c1 + [H] | 435.1 |
| tert-butyl | CN(C)c1cncc(C(C)(C)C)c1 | CN(C)c1[c]ncc(C(C)(C)C)c1 + [H] | 435.8 |
| benzyl | CN(C)c1cncc(Cc2ccccc2)c1 | CN(C)c1[c]ncc(Cc2ccccc2)c1 + [H] | 436.6 |
| carboxy | CN(C)c1cncc(C(=O)O)c1 | CN(C)c1[c]ncc(C(=O)O)c1 + [H] | 437.3 |
| ethynyl | C#Cc1cncc(N(C)C)c1 | C#Cc1cn[c]c(N(C)C)c1 + [H] | 437.9 |
| carbamoyl | CN(C)c1cncc(C(N)=O)c1 | CN(C)c1[c]ncc(C(N)=O)c1 + [H] | 438.2 |
| methylsulfonyl | CN(C)c1cncc(S(C)(=O)=O)c1 | CN(C)c1[c]ncc(S(C)(=O)=O)c1 + [H] | 438.5 |
| cyano | CN(C)c1cncc(C#N)c1 | CN(C)c1[c]ncc(C#N)c1 + [H] | 438.7 |
| methoxy | COc1cncc(N(C)C)c1 | COc1cn[c]c(N(C)C)c1 + [H] | 439.0 |
| bromo | CN(C)c1cncc(Br)c1 | CN(C)c1[c]ncc(Br)c1 + [H] | 439.4 |
| acetoxy | CC(=O)Oc1cncc(N(C)C)c1 | CC(=O)Oc1cn[c]c(N(C)C)c1 + [H] | 439.5 |
| nitro | CN(C)c1cncc([N+](=O)[O-])c1 | CN(C)c1[c]ncc([N+](=O)[O-])c1 + [H] | 440.0 |

| substituent | molecule | product | bond dissociation enthalpy (kJ/mol) |
| --- | --- | --- | --- |
| 2-furyl | CC(=O)CCC(Cl)c1ccco1 | CC(=O)CC[CH]c1ccco1 + [Cl] | 290.6 |
| 4-cyanophenyl | CC(=O)CCC(Cl)c1ccc(C#N)cc1 | CC(=O)CC[CH]c1ccc(C#N)cc1 + [Cl] | 306.1 |
| 4-fluorophenyl | CC(=O)CCC(Cl)c1ccc(F)cc1 | CC(=O)CC[CH]c1ccc(F)cc1 + [Cl] | 310.0 |
| 4-pyridyl | CC(=O)CCC(Cl)c1ccncc1 | CC(=O)CC[CH]c1ccncc1 + [Cl] | 310.3 |
| trifluoromethyl | CC(=O)CCC(Cl)C(F)(F)F | CC(=O)CC[CH]C(F)(F)F + [Cl] | 346.4 |
| carboxymethyl | CC(=O)CCC(Cl)CC(=O)O | CC(=O)CC[CH]CC(=O)O + [Cl] | 349.1 |
| H | CC(=O)CCCCl | [CH2]CCC(C)=O + [Cl] | 360.1 |
| methyl | CC(=O)CCC(C)Cl | C[CH]CCC(C)=O + [Cl] | 363.9 |

| substituent | molecule | product | bond dissociation enthalpy (kJ/mol) |
| --- | --- | --- | --- |
| cyclopropyl | CC#CCC(CN)C1CC1 | CC#CCC(C[NH])C1CC1 + [H] | 413.8 |
| tert-butyl | CC#CCC(CN)C(C)(C)C | CC#CCC(C[NH])C(C)(C)C + [H] | 414.0 |
| H | CC#CCCCN | CC#CCCC[NH] + [H] | 414.5 |
| isopropyl | CC#CCC(CN)C(C)C | CC#CCC(C[NH])C(C)C + [H] | 415.8 |
| propargyl | C#CCC(CN)CC#CC | C#CCC(C[NH])CC#CC + [H] | 416.0 |
| bromo | CC#CCC(Br)CN | CC#CCC(Br)C[NH] + [H] | 423.8 |